Geometry and vibrations of NCC=C=C[SiH3], C4H9NSi, calculated (gas phase, Å, at the energy minimum)

Vibrational wavenumbers, cm⁻¹: 66, 87, 98, 165, 202, 286, 378, 438, 584, 588, 694, 725, 782, 860, 871, 913, 920, 946, 959, 976, 1089, 1150, 1184, 1225, 1350, 1394, 1413, 1494, 1668, 2000, 2246, 2250, 2267, 3042, 3079, 3124, 3148, 3499, 3580
Zero-point energy: 309 kJ/mol
Entropy at 298.15 K (vibrations below 60 cm^-1 counted as 60): 377.1 J/(mol K)
Rotational constants (GHz): 6.090, 1.251, 1.149

15
C4H9NSi
H -0.4239 -2.1419 -0.8970
H -2.6715 -1.4631 -0.4447
C -0.2814 0.6376 -0.5203
H -2.2097 -1.2197 1.2195
H 1.5837 1.3111 1.7405
Si 2.1963 1.4496 0.4073
C 0.9311 0.9904 -0.8714
H 2.6576 2.8380 0.2102
H 3.3733 0.5628 0.3079
N -0.7838 -2.1606 0.0487
H 1.1778 1.0157 -1.9292
C -1.4676 0.2632 -0.1159
H -0.0043 -1.9251 0.6498
H -2.2411 1.0148 -0.0006
C -1.8366 -1.1728 0.1952